## Heats of reaction (calculated, isolated molecules, 298.15 K, from a machine-learned potential, ±3 kJ/mol)

reaction,heat of reaction (kJ/mol)
CC(N)CC(C)CCl + Cl -> CC(C)CC(C)N + ClCl,121
CC(C)CC(N)CCl + Cl -> CC(C)CC(C)N + ClCl,124
CC(C)(Cl)CC(N)C(C)(C)C + Cl -> CC(C)CC(N)C(C)(C)C + ClCl,140
CC(C)(C)CN + CCC(C)C -> CC(C)CC(N)C(C)(C)C + C,-14